Relaxed molecules: computed positions (Å); atoms in the order of the SMILES, hydrogens last

## CC(=O)NCC(=O)/C=C(\O)[C@@H]1CO1

24
CC(=O)NCC(=O)/C=C(\O)[C@@H]1CO1
C -0.779 -3.920 2.621
C -0.658 -3.286 1.258
O -0.808 -3.919 0.226
N -0.358 -1.964 1.246
C -0.181 -1.265 0.009
C 0.179 0.175 0.274
O 0.272 0.584 1.440
C 0.407 1.024 -0.866
C 0.743 2.327 -0.683
O 0.887 2.896 0.505
C 0.980 3.270 -1.800
C -0.108 3.599 -2.729
O 0.949 2.719 -3.106
H -1.718 -4.465 2.668
H -0.736 -3.196 3.432
H 0.029 -4.638 2.739
H -0.227 -1.438 2.093
H -1.087 -1.299 -0.602
H 0.607 -1.721 -0.596
H 0.335 0.637 -1.870
H 0.696 2.189 1.169
H 1.751 4.009 -1.615
H -1.069 3.122 -2.589
H -0.104 4.561 -3.223

Bonds of each atom but hydrogen, with their lengths:
C1: C2 1.508, H14 1.087, H15 1.088, H16 1.087
C2: C1 1.508, O3 1.220, N4 1.356
O3: C2 1.220
N4: C2 1.356, C5 1.432, H17 1.006
C5: N4 1.432, C6 1.508, H18 1.093, H19 1.093
C6: C5 1.508, O7 1.239, C8 1.440
O7: C6 1.239
C8: C6 1.440, C9 1.358, H20 1.078
C9: C8 1.358, O10 1.325, C11 1.481
O10: C9 1.325, H21 0.989
C11: C9 1.481, C12 1.468, O13 1.418, H22 1.084
C12: C11 1.468, O13 1.426, H23 1.082, H24 1.081
O13: C11 1.418, C12 1.426

Double bonds: C2=O3, C6=O7, C8=C9

## CC#C[C@@H]1N[C@H]1SC

17
CC#C[C@@H]1N[C@H]1SC
C 1.173 -1.251 3.598
C 0.913 -0.516 2.363
C 0.709 0.092 1.341
C 0.449 0.825 0.130
N -0.946 1.023 -0.316
C -0.076 0.106 -1.060
S 0.432 0.629 -2.674
C -1.177 0.555 -3.482
H 0.289 -1.264 4.232
H 1.456 -2.279 3.383
H 1.983 -0.783 4.154
H 1.077 1.686 -0.054
H -1.552 0.477 0.288
H -0.258 -0.955 -0.938
H -1.882 1.179 -2.938
H -1.049 0.944 -4.489
H -1.541 -0.469 -3.539

Bonds of each atom but hydrogen, with their lengths:
C1: C2 1.460, H9 1.088, H10 1.088, H11 1.088
C2: C1 1.460, C3 1.207
C3: C2 1.207, C4 1.439
C4: C3 1.439, N5 1.478, C6 1.486, H12 1.081
N5: C4 1.478, C6 1.467, H13 1.015
C6: C4 1.486, N5 1.467, S7 1.771, H14 1.083
S7: C6 1.771, C8 1.802
C8: S7 1.802, H15 1.087, H16 1.087, H17 1.088

Triple bond: C2#C3

## CC(=O)NCC[S@@](C)=O

20
CC(=O)NCC[S@@](C)=O
C 1.537 1.822 2.232
C 0.152 1.384 1.826
O -0.831 2.074 2.041
N 0.082 0.159 1.242
C -1.167 -0.360 0.740
C -1.162 -0.478 -0.781
S -0.085 -1.837 -1.286
C -0.023 -1.424 -3.027
O 1.266 -1.546 -0.730
H 2.320 1.197 1.808
H 1.679 2.854 1.923
H 1.604 1.785 3.317
H 0.924 -0.306 0.943
H -1.944 0.336 1.049
H -1.381 -1.333 1.188
H -2.159 -0.717 -1.158
H -0.802 0.445 -1.238
H -1.028 -1.467 -3.444
H 0.613 -2.162 -3.508
H 0.406 -0.429 -3.133

Bonds of each atom but hydrogen, with their lengths:
C1: C2 1.508, H10 1.088, H11 1.087, H12 1.088
C2: C1 1.508, O3 1.220, N4 1.359
O3: C2 1.220
N4: C2 1.359, C5 1.443, H13 1.007
C5: N4 1.443, C6 1.526, H14 1.088, H15 1.092
C6: C5 1.526, S7 1.806, H16 1.092, H17 1.091
S7: C6 1.806, C8 1.790, O9 1.490
C8: S7 1.790, H18 1.089, H19 1.087, H20 1.089
O9: S7 1.490

Double bonds: C2=O3, S7=O9